Bonds broken and formed (calculated, isolated molecules, 298.15 K, bond dissociation enthalpies in kJ/mol, machine-learned potential, ±2 kJ/mol)

Cc1cncc(F)c1 + BrBr → CBr + Fc1cncc(Br)c1
Broken: C-C in Cc1cncc(F)c1 435, Br-Br in BrBr 192
Formed: C-Br in CBr 294, C-Br in Fc1cncc(Br)c1 339
ΔH = 627 - 633 = -6 kJ/mol

C=CCC(C)C(=O)OC + O → COC(=O)C(C)CO + C=C
Broken: C-C in C=CCC(C)C(=O)OC 424, O-H in O 496
Formed: C-O in COC(=O)C(C)CO 405, C-H in C=C 462
ΔH = 920 - 867 = 53 kJ/mol

COc1cc(N)ccc1Cl + Cl → NCl + COc1ccccc1Cl
Broken: N-C in COc1cc(N)ccc1Cl 436, Cl-H in Cl 431
Formed: N-Cl in NCl 256, C-H in COc1ccccc1Cl 473
ΔH = 867 - 729 = 138 kJ/mol

C#Cc1ccc(OC)nc1 + CCl → C#CC + COc1ccc(Cl)cn1
Broken: C-C in C#Cc1ccc(OC)nc1 592, C-Cl in CCl 350
Formed: C-C in C#CC 528, C-Cl in COc1ccc(Cl)cn1 408
ΔH = 942 - 936 = 6 kJ/mol